## Computed proton affinities (isolated molecules, 298.15 K, ±0.02 eV)

### OC1COC(F)C1

ion formed	atom	proton affinity (eV)
[OH2+]C1COC(F)C1	O	8.150
OC1C[OH+]C(F)C1	O	8.022

### OC1COC(O)C1

ion formed	atom	proton affinity (eV)
OC1COC([OH2+])C1	O	8.706
OC1C[OH+]C(O)C1	O	8.580

### OC1COC(c2ccccc2)C1

ion formed	atom	proton affinity (eV)
OC1C[OH+]C(c2ccccc2)C1	O	8.852
[OH2+]C1COC(c2ccccc2)C1	O	8.500

### OCC1CC(C(F)(F)F)CO1

ion formed	atom	proton affinity (eV)
OCC1CC(C(F)(F)F)C[OH+]1	O	8.521

### OCC1CC(O)CO1

ion formed	atom	proton affinity (eV)
OCC1CC([OH2+])CO1	O	9.022
OC1COC(C[OH2+])C1	O	9.004
OCC1CC(O)C[OH+]1	O	8.844

### OCC1COC(Br)C1

ion formed	atom	proton affinity (eV)
OCC1C[OH+]C(Br)C1	O	8.583
[OH2+]CC1COC(Br)C1	O	8.509

### OCC1COC(C(F)(F)F)C1

ion formed	atom	proton affinity (eV)
OCC1C[OH+]C(C(F)(F)F)C1	O	8.584

### OCC1COC(F)C1

ion formed	atom	proton affinity (eV)
OCC1C[OH+]C(F)C1	O	8.592
[OH2+]CC1COC(F)C1	O	8.565

### OOC1CC(Cl)CO1

ion formed	atom	proton affinity (eV)
OOC1CC(Cl)C[OH+]1	O	8.259
[OH2+]OC1CC(Cl)CO1	O	7.859

### OOC1CCCO1

ion formed	atom	proton affinity (eV)
OOC1CCC[OH+]1	O	8.494

### SC1CC(C2CC2)CO1

ion formed	atom	proton affinity (eV)
[SH2+]C1CC(C2CC2)CO1	S	8.533
SC1CC(C2CC2)C[OH+]1	O	8.479

### SC1CC(Cc2ccccc2)CO1

ion formed	atom	proton affinity (eV)
SC1CC(Cc2ccccc2)C[OH+]1	O	8.873